Computed isomers (gas phase, 298.15 K):

C6H11NO2 (±0.8 kJ/mol)

| isomer | enthalpy above the lowest of these (kJ/mol) |
| --- | --- |
| COC/C=N/C[C@@H]1CO1 | 0.0 |
| COC/C=N\C[C@@H]1CO1 | 10.3 |

C9H13Cl (±0.8 kJ/mol)

| isomer | enthalpy above the lowest of these (kJ/mol) |
| --- | --- |
| C#CC[C@H]1CC[C@H](Cl)CC1 | 0.0 |
| C#CC[C@H]1CC[C@@H](Cl)CC1 | 0.5 |

C8H11N (±0.8 kJ/mol)

| isomer | enthalpy above the lowest of these (kJ/mol) |
| --- | --- |
| C#CC/C=C\NCC=C | 0.0 |
| C#CC/C=C/NCC=C | 1.8 |

C10H8FNO4 (±1.1 kJ/mol)

| isomer | enthalpy above the lowest of these (kJ/mol) |
| --- | --- |
| O=C(/C=C/F)OCc1ccc([N+](=O)[O-])cc1 | 0.0 |
| O=C(/C=C\F)OCc1ccc([N+](=O)[O-])cc1 | 11.8 |

C6H5F2NO2 (±0.9 kJ/mol)

| isomer | enthalpy above the lowest of these (kJ/mol) |
| --- | --- |
| C#C/C=N\OC(=O)CC(F)F | 0.0 |
| C#C/C=N/OC(=O)CC(F)F | 0.9 |

C17H18N2O3S (±4 kJ/mol)

| isomer | enthalpy above the lowest of these (kJ/mol) |
| --- | --- |
| O=C(CO)Nc1cccc(C(=O)Nc2csc3c2CCCC3)c1 | 0.0 |
| COc1ncsc1[C@@](C)(CO)COc1cccc2cccnc12 | 170.3 |

C16H20N2O4Si (±1.4 kJ/mol)

| isomer | enthalpy above the lowest of these (kJ/mol) |
| --- | --- |
| C[Si](C)(CC(=O)Oc1nccc2cccnc12)[C@@H]1OCC[C@@H]1O | 0.0 |
| C[Si](C)(CC(=O)Oc1nccc2cccnc12)[C@@H]1OCC[C@H]1O | 5.1 |

C11H12S (±0.9 kJ/mol)

| isomer | enthalpy above the lowest of these (kJ/mol) |
| --- | --- |
| C=CC/C=C/c1cccc(S)c1 | 0.0 |
| C=CC/C=C\c1cccc(S)c1 | 3.5 |